Conformers, computed (isolated molecules, atoms numbered as in the SMILES, hydrogens last, machine-learned potential, ±0.1 kcal/mol):

**CN(O)c1nnnc2c(C(=O)O)nc(N)nc12**

conformer  shape                                                                                                                                                                 ΔE (kcal/mol)
1          C1-N2-O3-H21 -174°; C1-N2-C4-N5 173°; C8-C9-C10-O11 180°; C9-C10-O12-H22 1°; N13-C14-N15-H23 178°; hydrogen bond O3-H···N5 1.82 Å; hydrogen bond O12-H···N7 1.72 Å    0.00
2          C1-N2-O3-H21 179°; C1-N2-C4-N5 -1°; C8-C9-C10-O11 180°; C9-C10-O12-H22 0°; N13-C14-N15-H23 -177°; hydrogen bond O3-H···N16 1.72 Å; hydrogen bond O12-H···N7 1.72 Å    0.26
3          C1-N2-O3-H21 161°; C1-N2-C4-N5 -156°; C8-C9-C10-O11 93°; C9-C10-O12-H22 178°; N13-C14-N15-H23 175°; hydrogen bond O3-H···N5 1.82 Å                                    3.79
4          C1-N2-O3-H21 -172°; C1-N2-C4-N5 14°; C8-C9-C10-O11 102°; C9-C10-O12-H22 178°; N13-C14-N15-H23 9°; hydrogen bond O3-H···N16 1.84 Å                                     4.45
5          C1-N2-O3-H21 169°; C1-N2-C4-N5 -14°; C8-C9-C10-O11 10°; C9-C10-O12-H22 -3°; N13-C14-N15-H23 -175°; hydrogen bond O3-H···N16 1.85 Å; hydrogen bond O12-H···N13 1.96 Å  7.02

**SN1CCN(C2CC2)CC1**

conformer  shape                                                                            ΔE (kcal/mol)
1          H11-S1-N2-C3 64°; C4-N5-C6-C7 -84°; S1 on N2 equatorial; C6 on N5 equatorial     0.00
2          H11-S1-N2-C3 66°; C4-N5-C6-C7 153°; S1 on N2 axial; C6 on N5 equatorial          2.08
3          H11-S1-N2-C3 -117°; C4-N5-C6-C7 -152°; S1 on N2 equatorial; C6 on N5 equatorial  2.64
4          H11-S1-N2-C3 117°; C4-N5-C6-C7 -153°; S1 on N2 axial; C6 on N5 equatorial        3.59
5          H11-S1-N2-C3 64°; C4-N5-C6-C7 53°; S1 on N2 equatorial; C6 on N5 equatorial      4.29

**O=C(N[C@@H]1CCCSCc2cncnc21)c1n[nH]c2cncnc12**

conformer  shape                                                                                  ΔE (kcal/mol)
1          O1-C2-N3-C4 -1°; C2-N3-C4-C5 -79°; O1-C2-C16-N17 -1°; hydrogen bond N3-H···N23 2.18 Å  0.00
2          O1-C2-N3-C4 9°; C2-N3-C4-C5 -146°; O1-C2-C16-N17 3°; hydrogen bond N3-H···N23 2.15 Å   1.36
3          O1-C2-N3-C4 -3°; C2-N3-C4-C5 -84°; O1-C2-C16-N17 -179°                                 1.66
4          O1-C2-N3-C4 -2°; C2-N3-C4-C5 -80°; O1-C2-C16-N17 174°                                  1.91
5          O1-C2-N3-C4 12°; C2-N3-C4-C5 -152°; O1-C2-C16-N17 -174°                                2.23

**O=[N+]([O-])[C@@H]1CNCCC[C@@H](/C=N\O)C1**

conformer  shape                                                          ΔE (kcal/mol)
1          O1-N2-C4-C5 82°; C9-C10-C11-N12 -157°; C11-N12-O13-H27 179°    0.00
2          O1-N2-C4-C5 -164°; C9-C10-C11-N12 -166°; C11-N12-O13-H27 179°  0.34
3          O1-N2-C4-C5 -112°; C9-C10-C11-N12 -81°; C11-N12-O13-H27 -178°  0.54
4          O1-N2-C4-C5 39°; C9-C10-C11-N12 -78°; C11-N12-O13-H27 -177°    0.75
5          O1-N2-C4-C5 -138°; C9-C10-C11-N12 67°; C11-N12-O13-H27 179°    1.81

**O=[N+]([O-])[C@@H]1CNCCC[C@H](/C=N\O)C1**

conformer  shape                                                          ΔE (kcal/mol)
1          O1-N2-C4-C5 -110°; C9-C10-C11-N12 165°; C11-N12-O13-H27 -180°  0.00
2          O1-N2-C4-C5 -109°; C9-C10-C11-N12 84°; C11-N12-O13-H27 178°    0.90
3          O1-N2-C4-C5 110°; C9-C10-C11-N12 79°; C11-N12-O13-H27 178°     1.59
4          O1-N2-C4-C5 82°; C9-C10-C11-N12 168°; C11-N12-O13-H27 -180°    1.81
5          O1-N2-C4-C5 -119°; C9-C10-C11-N12 -73°; C11-N12-O13-H27 -179°  1.82

**OCC[P@@H]c1ccncc1**

conformer  shape                                                                     ΔE (kcal/mol)
1          H11-O1-C2-C3 -180°; O1-C2-C3-P4 -60°; C2-C3-P4-C5 -46°; C3-P4-C5-C6 102°  0.00
2          H11-O1-C2-C3 65°; O1-C2-C3-P4 177°; C2-C3-P4-C5 -53°; C3-P4-C5-C6 113°    0.47
3          H11-O1-C2-C3 -54°; O1-C2-C3-P4 64°; C2-C3-P4-C5 82°; C3-P4-C5-C6 81°      0.74
4          H11-O1-C2-C3 -66°; O1-C2-C3-P4 78°; C2-C3-P4-C5 -53°; C3-P4-C5-C6 -76°    0.79
5          H11-O1-C2-C3 57°; O1-C2-C3-P4 -65°; C2-C3-P4-C5 176°; C3-P4-C5-C6 104°    1.00